## Calculated conformers (isolated molecules, atoms numbered as in the SMILES, hydrogens last, from a machine-learned potential, ±0.4 kJ/mol)

### C[C@@H](S)CN(C)C

conformer	shape	relative energy (kJ/mol)
1	C1-C2-S3-H12 160°; C1-C2-C4-N5 -178°; C2-C4-N5-C6 -68°	0.0
2	C1-C2-S3-H12 59°; C1-C2-C4-N5 55°; C2-C4-N5-C6 -170°	4.8
3	C1-C2-S3-H12 -42°; C1-C2-C4-N5 -172°; C2-C4-N5-C6 171°	5.4
4	C1-C2-S3-H12 -57°; C1-C2-C4-N5 57°; C2-C4-N5-C6 -169°	7.5
5	C1-C2-S3-H12 70°; C1-C2-C4-N5 -62°; C2-C4-N5-C6 -129°	9.4

### CC[C@@H](C)CC1CC1

conformer	shape	relative energy (kJ/mol)
1	C1-C2-C3-C4 62°; C2-C3-C5-C6 172°; C3-C5-C6-C7 -150°	0.0
2	C1-C2-C3-C4 173°; C2-C3-C5-C6 175°; C3-C5-C6-C7 -149°	0.2
3	C1-C2-C3-C4 62°; C2-C3-C5-C6 64°; C3-C5-C6-C7 149°	0.4
4	C1-C2-C3-C4 -66°; C2-C3-C5-C6 56°; C3-C5-C6-C7 149°	1.6
5	C1-C2-C3-C4 178°; C2-C3-C5-C6 -59°; C3-C5-C6-C7 -89°	1.9